**Calculated bond dissociation enthalpies (isolated molecules, 298.15 K, ±0.5 kcal/mol)**

O=CC1CCN(c2ccccc2)CC1:

bond	radicals formed	bond dissociation enthalpy (kcal/mol)
C-H	O=CC1CCN(c2cc[c]cc2)CC1 + [H]	109.6
C-H	O=CC1CCN(c2c[c]ccc2)CC1 + [H]	108.8
C-H	O=CC1CCN(c2[c]cccc2)CC1 + [H]	107.7
C-H	O=CC1[CH]CN(c2ccccc2)CC1 + [H]	96.9
C-N	O=CC1CC[N]CC1 + [c]1ccccc1	92.1
C-H	O=CC1C[CH]N(c2ccccc2)CC1 + [H]	89.4
C-H	O=[C]C1CCN(c2ccccc2)CC1 + [H]	85.4
C-H	O=C[C]1CCN(c2ccccc2)CC1 + [H]	83.3
C-C	[CH]=O + [CH]1CCN(c2ccccc2)CC1	79.0

O=CN1CCC(Br)CC1:

bond	radicals formed	bond dissociation enthalpy (kcal/mol)
C-H	O=CN1CC[C](Br)CC1 + [H]	98.0
C-H	O=CN1C[CH]C(Br)CC1 + [H]	97.4
C-N	[CH]=O + BrC1CC[N]CC1	94.8
C-H	O=[C]N1CCC(Br)CC1 + [H]	94.3
C-H	O=CN1[CH]CC(Br)CC1 + [H]	93.8
C-Br	O=CN1CC[CH]CC1 + [Br]	71.5

O=CN1CCC(C2CC2)CC1:

bond	radicals formed	bond dissociation enthalpy (kcal/mol)
C-H	O=CN1CCC(C2[CH]C2)CC1 + [H]	108.9
C-H	O=CN1CCC([C]2CC2)CC1 + [H]	106.7
C-H	O=CN1C[CH]C(C2CC2)CC1 + [H]	100.7
C-C	O=CN1CC[CH]CC1 + [CH]1CC1	98.7
C-H	O=CN1CC[C](C2CC2)CC1 + [H]	96.5
C-N	[CH]=O + C1CC(C2CC2)CC[N]1	95.2
C-H	O=[C]N1CCC(C2CC2)CC1 + [H]	94.2
C-H	O=CN1[CH]CC(C2CC2)CC1 + [H]	93.6

O=CN1CCC(Cl)CC1:

bond	radicals formed	bond dissociation enthalpy (kcal/mol)
C-H	O=CN1C[CH]C(Cl)CC1 + [H]	99.7
C-H	O=CN1CC[C](Cl)CC1 + [H]	96.8
C-N	[CH]=O + ClC1CC[N]CC1	94.7
C-H	O=[C]N1CCC(Cl)CC1 + [H]	94.3
C-H	O=CN1[CH]CC(Cl)CC1 + [H]	94.1
C-Cl	O=CN1CC[CH]CC1 + [Cl]	85.5